Calculated bond lengths and angles of CC(C)COCOCO (gas phase, atoms numbered as in the SMILES, hydrogens last)

bond,length (Å)
C1-C2,1.525
C2-C3,1.523
C2-C4,1.517
C4-O5,1.428
O5-C6,1.400
C6-O7,1.399
O7-C8,1.409
C8-O9,1.396

angle,value (degrees)
C1-C2-C3,111.3
C1-C2-C4,111.3
C3-C2-C4,111.5
C2-C4-O5,109.0
C4-O5-C6,112.6
O5-C6-O7,113.4
C6-O7-C8,112.9
O7-C8-O9,113.4